## Enthalpies of homolysis, calculated (gas phase, 298.15 K, from a machine-learned potential, ±0.02 eV)

### CP(C)CCN

bond: radicals formed; enthalpy of homolysis (eV)
N-H: CP(C)CC[NH] + [H]; 4.324
C-H: [CH2]P(C)CCN + [H]; 4.219
C-H: CP(C)[CH]CN + [H]; 4.145
C-H: CP(C)C[CH]N + [H]; 3.913
C-N: [CH2]CP(C)C + [NH2]; 3.645
C-C: [CH2]P(C)C + [CH2]N; 3.335
C-P: [CH3] + C[P]CCN; 3.215
C-P: C[P]C + [CH2]CN; 3.163

### CN(C)c1ccccc1C(N)=O

C-H: CN(C)c1ccc[c]c1C(N)=O + [H]; 4.971
C-H: CN(C)c1cc[c]cc1C(N)=O + [H]; 4.915
N-H: CN(C)c1ccccc1C([NH])=O + [H]; 4.891
C-H: CN(C)c1c[c]ccc1C(N)=O + [H]; 4.874
C-H: CN(C)c1[c]cccc1C(N)=O + [H]; 4.845
C-N: CN(C)c1ccccc1[C]=O + [NH2]; 4.320
C-C: CN(C)c1[c]cccc1 + N[C]=O; 4.312
C-N: C[N]C + NC(=O)c1[c]cccc1; 4.026
C-H: [CH2]N(C)c1ccccc1C(N)=O + [H]; 4.021
C-N: [CH3] + C[N]c1ccccc1C(N)=O; 2.915

### COc1cc(-c2ccccc2)no1

C-C: COc1c[c]no1 + [c]1ccccc1; 5.316
C-H: COc1[c]c(-c2ccccc2)no1 + [H]; 5.253
C-H: COc1cc(-c2cc[c]cc2)no1 + [H]; 4.897
C-H: COc1cc(-c2c[c]ccc2)no1 + [H]; 4.890
C-H: COc1cc(-c2[c]cccc2)no1 + [H]; 4.873
C-O: C[O] + [c]1cc(-c2ccccc2)no1; 4.738
C-H: [CH2]Oc1cc(-c2ccccc2)no1 + [H]; 4.321
C-O: [CH3] + [O]c1cc(-c2ccccc2)no1; 2.395

### CC(=O)c1ccc([N+](=O)[O-])cn1

C-H: CC(=O)c1[c]cc([N+](=O)[O-])cn1 + [H]; 5.020
C-H: CC(=O)c1c[c]c([N+](=O)[O-])cn1 + [H]; 4.996
C-H: CC(=O)c1ccc([N+](=O)[O-])[c]n1 + [H]; 4.762
C-H: [CH2]C(=O)c1ccc([N+](=O)[O-])cn1 + [H]; 4.140
C-C: C[C]=O + O=[N+]([O-])c1cc[c]nc1; 4.076
C-C: [CH3] + O=[C]c1ccc([N+](=O)[O-])cn1; 3.890
C-N: CC(=O)c1cc[c]cn1 + O=[N+][O-]; 3.084